Computed geometry (isolated molecules, Å, at the energy minimum):

**NN(C(=O)O)C(F)(F)F, C2H3F3N2O2**

Rotational constants (GHz): 2.624, 1.462, 1.130

12
NN(C(=O)O)C(F)(F)F
C -0.075 0.752 1.187
C 0.687 -0.437 -0.842
N -0.306 0.204 -0.114
F -1.148 1.411 1.584
H 2.514 -0.623 -1.009
O 0.438 -1.191 -1.746
O 1.921 -0.123 -0.437
F 0.182 -0.194 2.098
N -1.613 -0.293 -0.285
H -2.012 0.175 -1.088
H -1.536 -1.274 -0.525
F 0.948 1.590 1.175

**NN(C(=O)O)C(F)F, C2H4F2N2O2**

Rotational constants (GHz): 3.480, 1.495, 1.288

12
NN(C(=O)O)C(F)F
H 0.656 1.669 -0.608
H 0.534 -1.921 -0.505
N -0.127 -0.047 0.009
F 1.699 -0.475 -1.273
F -0.257 -0.927 -2.066
O -0.100 -1.562 1.710
H -0.902 1.410 -1.079
H -0.744 1.350 1.575
C -0.289 -0.438 1.340
O -0.689 0.554 2.130
N -0.246 1.311 -0.315
C 0.464 -0.924 -0.919

**NN(C=O)C(=O)O, C2H4N2O3**

Rotational constants (GHz): 3.965, 2.857, 1.675

11
NN(C=O)C(=O)O
H 1.535 -1.000 1.190
H -1.231 0.349 1.708
H 0.360 -0.738 -1.864
O -0.403 -0.132 -2.016
C -0.746 0.424 -0.872
N 0.039 0.023 0.248
C 1.085 -0.857 0.205
H -0.212 1.573 1.425
O 1.471 -1.416 -0.806
N -0.261 0.565 1.507
O -1.638 1.209 -0.726

**NN(CCl)C(=O)O, C2H5ClN2O2**

Rotational constants (GHz): 3.655, 1.503, 1.249

12
NN(CCl)C(=O)O
N -0.017 -0.232 -0.224
H 1.339 -1.295 0.878
H -1.967 -0.391 -0.533
N -1.300 0.336 -0.314
O 0.581 1.408 -1.704
C 1.017 0.474 -0.863
O 2.174 0.212 -0.689
Cl 0.173 0.053 2.439
H -1.545 0.752 0.580
H -0.386 1.436 -1.604
C 0.311 -0.965 0.944
H -0.379 -1.788 1.090

**NN(CO)C(=O)O, C2H6N2O3**

Rotational constants (GHz): 3.952, 2.425, 1.732

13
NN(CO)C(=O)O
H 2.043 0.648 0.559
H 0.136 2.292 -0.295
H 0.738 0.593 1.563
O -1.596 0.187 -1.497
O -0.730 -1.462 1.084
O -0.620 2.098 -0.874
C -0.703 0.771 -0.940
H -0.268 -1.763 -0.916
C 0.127 -1.292 -0.021
H 1.079 -1.736 0.254
H -1.625 -1.294 0.775
N 0.360 0.100 -0.329
N 1.058 0.859 0.637

**Nc1ccc(N(C(=O)O)c2ccncc2)cc1, C12H11N3O2**

Rotational constants (GHz): 0.789, 0.326, 0.252

28
Nc1ccc(N(C(=O)O)c2ccncc2)cc1
C -0.679 -1.947 2.445
N -0.345 1.115 -0.452
H 2.352 -1.539 -2.994
C -1.151 2.226 -0.384
H 1.314 0.660 1.562
C 1.092 1.968 -2.278
O -1.912 2.204 0.731
H -2.435 3.012 0.682
N -0.751 -2.994 3.361
C 0.388 -1.046 2.479
C 0.587 0.925 -1.501
H -2.465 -2.515 1.393
C -1.638 -1.819 1.436
H -2.275 -0.717 -0.291
N 2.476 0.439 -3.538
H 1.141 -1.138 3.251
H -0.271 -2.827 4.228
C 1.986 -0.543 -2.780
H 2.420 2.465 -3.874
H 0.716 -1.211 -1.193
C 0.488 -0.038 1.532
C -1.531 -0.813 0.488
H -1.677 -3.357 3.513
H 0.770 2.983 -2.132
O -1.208 3.123 -1.190
C 2.020 1.664 -3.266
C 1.059 -0.362 -1.764
C -0.472 0.083 0.537